Isomers of C4H6ClFO (computed, gas phase, 298.15 K, machine-learned potential, ±0.7 kJ/mol):

isomer                  enthalpy above the lowest of these (kJ/mol)
F[C@@H](Cl)C[C@@H]1CO1  0.0
F[C@@H](Cl)C[C@H]1CO1   0.0